## Conformers (calculated, isolated molecules, atoms numbered as in the SMILES, hydrogens last, ±0.004 eV)

### C=C(C)[C@H]1NC(=O)[C@H]1Cl

conformer: shape; ΔE (eV)
1: C1-C2-C4-N5 -3°; 0.000
2: C1-C2-C4-N5 148°; 0.033

### C=C(C)[C@H]1NC(=O)[C@@H]1Cl

1: C1-C2-C4-N5 -2°; 0.000
2: C1-C2-C4-N5 139°; 0.025

### C=C(C)[C@H]1NC(=O)[C@H]1N

conformer: shape | ΔE (eV)
1: C1-C2-C4-N5 -6°; C6-C8-N9-H18 42° | 0.000
2: C1-C2-C4-N5 -8°; C6-C8-N9-H18 -176° | 0.073
3: C1-C2-C4-N5 148°; C6-C8-N9-H18 -168° | 0.106